## Electron affinities of radicals (calculated, gas phase, 298.15 K, machine-learned potential, ±0.5 kcal/mol)

| radical | anion | electron affinity (kcal/mol) |
| --- | --- | --- |
| CSC[N]C(=O)OCN(C)C | CSC[N-]C(=O)OCN(C)C | 69.5 |